Tautomeric equilibria, calculated (isolated molecules, 298.15 K, ±2 kJ/mol):

tautomer A	tautomer B	ΔH (A to B) (kJ/mol)	ΔG (A to B) (kJ/mol)	B at equilibrium (%)
O=C(O)NCc1cnc(O)nc1	O=C(O)NCc1cnc(=O)[nH]c1	9.2	8.3	3
O=C(O)NCc1cnc(O)nc1	O=c1ncc(CN=C(O)O)c[nH]1	91.1	89.8	<1
O=C(O)NCc1cnc(O)nc1	OC(O)=NCc1cnc(O)nc1	81.2	81.4	<1